Conformers (calculated, gas phase, atoms numbered as in the SMILES, hydrogens last, ±0.004 eV):

NC(=O)CC(=O)/N=C\Oc1ccccc1

conformer: shape | relative energy (eV)
1: H16-N1-C2-O3 165°; N1-C2-C4-C5 41°; C2-C4-C5-O6 -40°; C4-C5-N7-C8 -115°; N7-C8-O9-C10 7°; hydrogen bond N1-H···O6 2.00 Å | 0.000
2: H16-N1-C2-O3 8°; N1-C2-C4-C5 52°; C2-C4-C5-O6 -68°; C4-C5-N7-C8 -74°; N7-C8-O9-C10 174°; hydrogen bond N1-H···O6 2.16 Å | 0.016
3: H16-N1-C2-O3 1°; N1-C2-C4-C5 2°; C2-C4-C5-O6 0°; C4-C5-N7-C8 -90°; N7-C8-O9-C10 173°; hydrogen bond N1-H···O6 1.94 Å | 0.073
4: H16-N1-C2-O3 -5°; N1-C2-C4-C5 -15°; C2-C4-C5-O6 10°; C4-C5-N7-C8 -91°; N7-C8-O9-C10 173°; hydrogen bond N1-H···O6 1.94 Å | 0.073

C#C/N=C/C=C/S(C)(=O)=O

1: N3-C4-C5-C6 179°; C5-C6-S7-C8 113° | 0.000
2: N3-C4-C5-C6 0°; C5-C6-S7-C8 -179° | 0.203

C#C/N=C\C=C/S(C)(=O)=O

1: N3-C4-C5-C6 179°; C5-C6-S7-C8 -109° | 0.000
2: N3-C4-C5-C6 -180°; C5-C6-S7-C8 180° | 0.066

C#C/N=C\C=C\S(C)(=O)=O

1: N3-C4-C5-C6 -179°; C5-C6-S7-C8 -114° | 0.000
2: N3-C4-C5-C6 -10°; C5-C6-S7-C8 -117° | 0.083

CC#C[C@H]1CC[C@@H]1CO

1: C6-C7-C8-O9 -174°; C7-C8-O9-H21 44° | 0.000
2: C6-C7-C8-O9 -51°; C7-C8-O9-H21 -178° | 0.006
3: C6-C7-C8-O9 70°; C7-C8-O9-H21 -60° | 0.030
4: C6-C7-C8-O9 68°; C7-C8-O9-H21 64° | 0.037
5: C6-C7-C8-O9 -176°; C7-C8-O9-H21 178° | 0.071

NCCOC(=O)[C@H](O)C1CC1

1: H12-N1-C2-C3 -179°; N1-C2-C3-O4 -63°; C2-C3-O4-C5 -86°; C3-O4-C5-O6 1°; O4-C5-C7-O8 -172°; hydrogen bond O8-H···O6 2.04 Å | 0.000
2: H12-N1-C2-C3 58°; N1-C2-C3-O4 -180°; C2-C3-O4-C5 -84°; C3-O4-C5-O6 0°; O4-C5-C7-O8 -174°; hydrogen bond O8-H···O6 2.04 Å | 0.028
3: H12-N1-C2-C3 58°; N1-C2-C3-O4 178°; C2-C3-O4-C5 175°; C3-O4-C5-O6 0°; O4-C5-C7-O8 -177°; hydrogen bond O8-H···O6 2.03 Å | 0.032
4: H12-N1-C2-C3 61°; N1-C2-C3-O4 62°; C2-C3-O4-C5 -180°; C3-O4-C5-O6 1°; O4-C5-C7-O8 -168°; hydrogen bond O8-H···O6 2.06 Å | 0.033
5: H12-N1-C2-C3 59°; N1-C2-C3-O4 -178°; C2-C3-O4-C5 -84°; C3-O4-C5-O6 0°; O4-C5-C7-O8 -168°; hydrogen bond O8-H···O6 2.06 Å | 0.069